**Geometry (calculated, isolated molecules, Å, at the energy minimum)**

47
C14H24BFN2O2S2Si
H -1.347 2.535 -2.120
H -4.329 1.197 0.597
S 3.164 -1.566 -1.766
H -0.567 2.423 2.122
N 0.961 0.175 -0.825
C -1.480 -2.283 0.915
H -1.408 -2.801 1.871
C -2.254 2.500 -1.519
H 0.614 -2.519 0.545
C -0.365 -0.422 -1.106
H 1.196 2.279 -3.282
H -2.664 -2.191 -1.751
H -3.410 1.243 2.098
O 2.658 1.801 -1.244
H 2.223 -0.112 3.593
H -1.053 3.796 1.144
H 4.222 -2.348 -1.526
H 0.611 -2.217 -1.835
H -2.635 3.518 -1.412
C -0.328 -2.706 0.025
C -0.693 2.766 1.093
C 2.862 -1.173 -0.073
H -0.649 -0.002 -2.069
F -0.388 -4.075 -0.196
C -1.495 -0.080 -0.113
C 3.420 -1.316 2.273
Si -1.954 1.742 0.162
H -0.689 -0.591 1.705
O 0.805 1.555 -2.795
H 0.833 0.802 1.765
N -1.490 -0.842 1.141
C 1.794 -0.315 0.227
H -2.998 1.925 -2.073
C -3.546 1.734 1.134
H 3.053 2.392 -1.883
H 4.043 -1.718 3.059
H 4.474 -2.348 0.722
C 3.661 -1.675 0.955
H -3.899 2.752 1.311
S -1.588 -2.530 -2.467
C -0.307 -1.959 -1.306
H -2.426 -2.577 0.456
B 1.490 1.204 -1.655
H 0.286 2.777 0.612
C 1.603 0.077 1.550
C 2.395 -0.425 2.574
H -2.410 -0.405 -0.633
SMILES: C[Si](C)(C)[C@@H]1NC[C@@H](F)[C@@H](S)[C@@H]1N(B(O)O)c1ccccc1S

43
C10H25BFNO3Si2
H -0.697 4.009 0.884
C -2.771 -1.638 -2.048
C 0.412 -0.183 -0.888
C -0.332 -3.450 -2.203
C 0.583 0.992 1.214
H 0.315 -1.734 0.506
H 3.285 2.521 0.323
F -0.523 0.603 -1.658
H 3.599 1.973 1.969
C 0.882 2.968 3.511
H 0.470 3.715 -0.413
H 0.949 0.214 1.895
H -3.470 -1.087 -1.418
Si -1.415 -2.451 -1.054
H 0.048 -2.859 -3.037
H -0.920 -4.268 -2.624
B 1.459 -0.784 -1.936
H -1.398 -4.097 0.803
C 0.366 3.960 0.645
H -3.342 -2.399 -2.584
Si 1.250 2.701 1.702
H 1.411 2.242 4.131
H 0.784 4.956 0.803
N -0.845 0.940 1.232
H -2.342 -0.272 0.472
H 3.513 3.700 1.622
H -2.362 -0.942 -2.778
H 0.521 -3.881 -1.679
H -2.811 -3.048 0.918
C -0.419 -1.166 -0.078
C 3.083 2.728 1.374
O 1.142 0.699 -0.107
H -1.212 1.615 0.574
H -0.185 2.860 3.704
H -2.780 -4.358 -0.259
H 0.745 0.251 -3.381
H 1.188 3.964 3.831
O 2.369 -1.681 -1.486
C -1.345 -0.397 0.894
C -2.170 -3.591 0.222
H 2.972 -1.960 -2.179
O 1.447 -0.389 -3.233
H -1.456 -0.975 1.813
SMILES: C[Si](C)(C)[C@@H]1CN[C@H]([Si](C)(C)C)O[C@@]1(F)B(O)O

43
C10H25BFNO3Si2
H -1.930 1.412 0.654
C 0.628 -0.577 1.546
H 2.305 2.349 -2.993
F 1.197 -2.229 -0.063
H -2.676 -0.134 3.846
H 1.068 1.730 3.714
H 1.458 -1.808 -3.006
H 1.042 -1.290 2.266
H -1.671 -1.577 3.687
C 1.326 2.183 -3.441
H 2.326 -0.386 -0.773
C 0.540 0.489 -1.036
H 0.668 2.994 -3.124
H -1.069 0.336 -4.705
H -0.688 2.526 1.240
H -2.704 -1.062 2.352
Si -0.674 0.388 2.536
O -0.850 -3.377 1.709
N 1.828 0.424 -0.429
C 0.236 1.090 4.011
H 1.774 -0.983 -4.536
H -2.170 2.300 2.159
C 0.101 -1.415 0.396
H 1.609 1.385 1.392
C 1.777 -0.864 -3.451
C -2.056 -0.708 3.155
C 1.756 0.364 1.031
H 2.807 -0.674 -3.145
B -1.049 -2.483 0.712
H -0.437 1.688 4.627
H -1.764 1.025 -3.239
H -1.457 -0.711 -3.339
H 2.726 0.037 1.401
H -1.581 -3.993 1.792
C -1.427 1.786 1.547
C -1.072 0.271 -3.616
O -0.331 -0.657 -0.681
Si 0.645 0.524 -2.932
H 0.033 1.377 -0.647
H 1.433 2.246 -4.525
H -2.127 -1.797 -0.698
O -2.183 -2.490 -0.031
H 0.636 0.290 4.637
SMILES: C[Si](C)(C)[C@@H]1NC[C@@H]([Si](C)(C)C)[C@@](F)(B(O)O)O1

42
C13H22N2O2S2Si
C 1.550 2.309 0.689
H -3.864 0.896 0.311
H -3.740 -0.839 0.642
H 1.971 -2.336 -2.446
C -0.037 -1.212 3.583
C 1.440 -2.131 -1.514
O 0.584 -2.600 1.484
N 0.370 1.607 0.899
H -0.581 1.079 -2.843
S -0.544 -1.901 2.035
H -2.436 -0.037 2.475
H 0.893 1.097 -1.870
H 2.118 -1.582 -0.862
H -1.733 -2.022 -0.267
H 4.911 3.207 0.133
C -1.315 -1.022 -0.436
H 0.183 -2.067 4.218
H -2.037 -1.649 -3.410
C 2.935 4.145 0.351
C -2.106 0.302 1.495
H -1.298 -3.153 -2.859
H 0.857 -0.613 3.433
C -0.876 -0.477 0.990
C 0.379 0.331 0.873
C 1.617 3.672 0.583
H -0.521 -2.210 -4.130
N -2.435 -0.163 -0.825
C 0.308 0.505 -2.575
H 1.291 -0.247 0.699
S 3.128 1.592 0.506
H 3.195 5.185 0.235
Si -0.121 -1.193 -1.916
H -1.842 1.356 1.555
H 1.217 -3.080 -1.028
C -1.087 -2.138 -3.199
H -2.068 0.728 -1.145
C -3.172 0.063 0.416
C 3.848 3.133 0.290
H 0.904 0.395 -3.483
H 0.738 4.293 0.667
H -0.843 -0.621 4.007
O -1.780 -2.600 2.239
SMILES: C[Si](C)(C)[C@@H]1NCC[C@@]1(/C=N/c1cccs1)S(C)(=O)=O

42
C13H22N2O2S2Si
C 3.794 -2.136 1.747
H 3.292 -0.275 2.857
O 0.407 3.179 -1.503
C 1.313 -0.085 -2.106
C -0.745 0.297 -1.115
H -1.014 1.098 -1.816
H 0.127 -1.529 -1.332
S 0.061 2.728 -0.186
H -1.555 -2.789 -0.303
Si -2.408 -0.455 -0.554
C -2.108 -2.083 0.318
C 3.125 -3.031 0.968
C 2.965 -1.076 2.214
C 1.688 0.615 -0.787
C -3.337 -0.755 -2.141
H -2.977 0.785 1.540
H -4.405 0.262 0.653
H 4.840 -2.233 1.993
N 0.607 -0.342 2.074
C 1.685 -1.172 1.747
H 1.040 3.002 1.946
H -2.758 -1.386 -2.815
H 1.223 0.651 -2.904
H 2.042 -0.837 -2.402
H 3.495 -3.934 0.514
H -3.071 -2.543 0.549
H 2.277 -0.039 -0.154
H 2.247 3.150 0.624
H -3.487 1.675 0.113
C 1.240 3.393 0.952
S 1.471 -2.597 0.790
C 0.330 0.939 -0.128
H 1.083 4.469 0.931
H -0.774 1.047 1.738
H -1.571 -1.959 1.259
H -3.543 0.186 -2.655
O -1.248 3.005 0.335
H -4.293 -1.243 -1.945
N 0.003 -0.690 -1.888
C 0.069 0.515 1.299
C -3.401 0.678 0.543
H 2.269 1.517 -0.969
SMILES: C[Si](C)(C)[C@@H]1NCC[C@@]1(/C=N\c1cccs1)S(C)(=O)=O

42
C13H22N2O2S2Si
H 0.307 0.033 -1.375
H -0.851 -2.559 0.935
C -0.935 0.627 0.989
C 0.551 3.207 2.035
H 0.151 -2.086 2.305
C 0.348 -3.394 -4.607
H 2.231 -2.434 1.768
C 0.196 -2.227 -2.603
S 0.263 -0.961 -3.797
H -1.742 0.462 0.257
H -2.686 -1.264 1.751
C -2.254 3.269 0.864
H -2.190 4.350 0.730
H 0.422 -1.770 -6.087
H 1.095 2.366 -1.118
N 0.101 -2.031 -1.230
H -2.696 3.068 1.840
H -2.932 2.880 0.103
H 0.402 -4.255 -5.254
H 0.537 4.296 1.951
H 2.621 -1.939 0.090
C -0.569 -1.725 1.573
H 0.142 3.851 -1.186
C -1.763 -1.073 2.301
C 0.249 -3.462 -3.193
C 0.362 -2.109 -5.067
C 0.029 -0.586 0.720
H 0.214 -4.370 -2.613
H 1.578 2.865 1.931
H -1.889 -1.444 3.315
O 2.236 0.816 0.444
C 0.155 -0.851 -0.750
H -0.827 0.581 3.005
H -0.564 2.344 -1.748
S 1.672 -0.169 1.327
N -1.526 0.370 2.300
H 0.207 2.950 3.038
H 3.629 -1.369 1.453
O 1.567 0.124 2.731
Si -0.564 2.485 0.730
C 0.095 2.778 -0.993
C 2.625 -1.646 1.136
SMILES: C[Si](C)(C)[C@@H]1NCC[C@]1(/C=N/c1cccs1)S(C)(=O)=O